**Electron affinities of radicals (calculated, isolated molecules, 298.15 K, ±0.02 eV)**

radical: anion; electron affinity (eV)
- C=CCC(=O)O[CH]C(N)=O: C=CCC(=O)O[CH-]C(N)=O; 1.665
- [O]c1cscn1: [O-]c1cscn1; 2.253
- C=C[CH]C(=O)OCC(N)=O: C=C[CH-]C(=O)OCC(N)=O; 2.259
- C=CCC(=O)OCC([NH])=O: C=CCC(=O)OCC([NH-])=O; 3.235
- [C]#CN1C(=O)CC(=O)NC1=O: [C-]#CN1C(=O)CC(=O)NC1=O; 3.494
- [C]#CC12C(CNC1SCc1ccncn1)COCN2C(C)C: [C-]#CC12C(CNC1SCc1ccncn1)COCN2C(C)C; 3.589
- C#CN1C(=O)[CH]C(=O)NC1=O: C#Cn1c(=O)[cH-]c(=O)[nH]c1=O; 3.705
- C#CN1C(=O)CC(=O)[N]C1=O: C#CN1C(=O)CC(=O)[N-]C1=O; 4.544